# Calculated isomers (gas phase, 298.15 K)

## C14H14O2 (±1.1 kJ/mol)

| isomer | enthalpy above the lowest of these (kJ/mol) |
| --- | --- |
| CC(=O)O/C=C/C=C/C=C/c1ccccc1 | 0 |
| CC(=O)O/C=C/C=C\C=C\c1ccccc1 | 5 |
| CC(=O)O/C=C/C=C/C=C\c1ccccc1 | 10 |
| CC(=O)O/C=C/C=C\C=C/c1ccccc1 | 16 |

## C11H12O2 (±2 kJ/mol)

| isomer | enthalpy above the lowest of these (kJ/mol) |
| --- | --- |
| O=C(O)Cc1ccc(C2CC2)cc1 | 0 |
| C=Cc1cccc(C)c1C(=O)OC | 15 |
| C=CCOC(=O)Cc1ccccc1 | 20 |
| OC1=CCC[C@H]1Oc1ccccc1 | 59 |
| C=C/C=C/[C@H](O)Oc1ccccc1 | 110 |
| COCC#CCOc1ccccc1 | 259 |

## C16H30N2O3S (±1.3 kJ/mol)

| isomer | enthalpy above the lowest of these (kJ/mol) |
| --- | --- |
| CC(C)[C@H]1C[C@H]([C@@H](C)CCN)CCN(C(=O)O)[C@H]2OCS[C@H]21 | 0 |
| CC(C)[C@H]1C[C@H]([C@H](C)CCN)CCN(C(=O)O)[C@H]2OCS[C@H]21 | 11 |
| CC(C)[C@H]1C[C@H]([C@@H](C)CCN)CCN(C(=O)O)[C@@H]2OCS[C@@H]12 | 14 |
| CC(C)[C@H]1C[C@H]([C@H](C)CCN)CCN(C(=O)O)[C@@H]2OCS[C@@H]12 | 15 |

## C14H24N4O (±1.2 kJ/mol)

| isomer | enthalpy above the lowest of these (kJ/mol) |
| --- | --- |
| CC[C@]1(COc2cn[nH]n2)CCC[C@]2(C)CNC[C@@H]21 | 0 |
| CC[C@]1(COc2cn[nH]n2)CCC[C@@]2(C)CNC[C@H]21 | 10 |
| CC[C@]1(COc2cn[nH]n2)CCC[C@]2(C)CNC[C@H]21 | 21 |
| CC[C@]1(COc2cn[nH]n2)CCC[C@@]2(C)CNC[C@@H]21 | 27 |

## C8H12N2S (±2 kJ/mol)

| isomer | enthalpy above the lowest of these (kJ/mol) |
| --- | --- |
| C1CCCc2nsnc2CC1 | 0 |
| NCc1cc2c([nH]1)CCSC2 | 17 |
| CC(C)(C)c1nccnc1S | 29 |
| CN[C@H]1CCCc2cnsc21 | 36 |
| c1snc2c1NCCCCC2 | 46 |
| c1n[nH]c2c1CCCSCC2 | 48 |
| c1n[nH]c2c1SCCCCC2 | 56 |
| CC(C)(CS)c1cccnn1 | 102 |
| Cc1cccc(SCNN)c1 | 112 |

## C10H8F6O (±3 kJ/mol)

| isomer | enthalpy above the lowest of these (kJ/mol) |
| --- | --- |
| FC(F)(F)OCCc1ccc(C(F)(F)F)cc1 | 0 |
| OCc1ccc(CC(F)(F)F)cc1C(F)(F)F | 4 |
| FC(F)(F)COCc1ccc(C(F)(F)F)cc1 | 52 |

## C5H9ClO (±0.7 kJ/mol)

| isomer | enthalpy above the lowest of these (kJ/mol) |
| --- | --- |
| CCCO/C=C/Cl | 0 |
| CCCO/C=C\Cl | 1 |

## C3H7NO4 (±1.5 kJ/mol)

| isomer | enthalpy above the lowest of these (kJ/mol) |
| --- | --- |
| O=C(NCO)OCO | 0 |
| O=[N+]([O-])C(CO)CO | 332 |
| C[C@H](CO)O[N+](=O)[O-] | 432 |
| CO[C@H](C)O[N+](=O)[O-] | 455 |